Computed geometry of C(C[C@@H]1CNc2nnsc21)C[C@]12COCC[C@@H]1CCN2, C14H22N4OS (isolated molecules, Å, at the energy minimum):

Rotational constants (GHz): 0.678, 0.126, 0.118

42
C(C[C@@H]1CNc2nnsc21)C[C@]12COCC[C@@H]1CCN2
O -3.3208 -0.6283 0.1050
N 5.3643 -1.3397 2.9653
C -3.8291 -1.1650 -1.1096
H 4.8999 1.3167 2.3167
H 2.4039 1.7500 1.6363
H 0.4435 1.2202 0.7258
C 4.2783 -0.5780 2.7190
H 0.3186 -0.4470 -1.1639
H -4.6399 -0.5203 -1.4739
H -0.2576 -0.4758 -3.3151
C -2.1197 0.0705 -2.3397
H -3.4969 1.3608 -0.4547
H -1.7158 2.5344 -1.4832
C -2.7684 -1.2917 -2.2042
H 2.0927 -0.6783 0.5197
H -2.9221 0.7773 -2.5946
C 1.9686 -0.1866 2.6051
H -2.0361 -2.0561 -1.9418
N 4.1685 0.6606 2.0887
H -0.4749 2.5030 -3.3081
H -0.8876 -1.3296 -0.2481
C -1.5688 0.5755 -0.9973
N -0.9657 1.8642 -1.3555
C -0.9693 0.3494 -3.2978
C -2.7509 0.6630 -0.0474
N 5.0438 -2.4827 3.4907
C -0.3308 1.6267 -2.6795
C -0.4763 -0.3355 -0.4219
H -4.2520 -2.1315 -0.8458
H 0.7419 1.4962 -2.5451
C 2.8004 1.1159 2.4259
H 1.0029 -1.7055 1.4340
H 1.1937 -0.0397 3.3578
S 3.3681 -2.6457 3.6703
C 1.3276 -0.6701 1.3015
H -0.6026 0.1723 1.6714
H -2.4748 0.9968 0.9501
C 3.0629 -1.1119 3.0578
H 2.8014 1.6745 3.3658
C 0.1416 0.1817 0.8709
H -1.3100 0.5126 -4.3188
H -3.2526 -1.6033 -3.1321